Computed electron affinities of radicals (gas phase, 298.15 K, ±0.6 kcal/mol)

| radical | anion | electron affinity (kcal/mol) |
| --- | --- | --- |
| C=C[C](OC(=O)Cc1ccccc1)C(=O)OC | C=C[C-](OC(=O)Cc1ccccc1)C(=O)OC | 46.2 |
| C=CC(OC(=O)[CH]c1ccccc1)C(=O)OC | C=CC(OC(=O)[CH-]c1ccccc1)C(=O)OC | 51.6 |
| CC(C)(C)C1CC(C[O])CCC1O | CC(C)(C)C1CC(C[O-])CCC1O | 47.7 |
| CC(C)(C)C1CC(CO)CCC1[O] | CC(C)(C)C1CC(CO)CCC1[O-] | 52.7 |
| C=C[N]C(C=C)c1ccc(Cl)cc1 | C=C[N-]C(C=C)c1ccc(Cl)cc1 | 40.6 |